# Calculated conformers (isolated molecules, atoms numbered as in the SMILES, hydrogens last, from a machine-learned potential, ±0.4 kJ/mol)

## Cc1ccc(C(=O)CC=O)cc1

conformer: shape, relative energy (kJ/mol)
1: C4-C5-C6-O7 172°; C5-C6-C8-C9 82°; C6-C8-C9-O10 -118°, 0.0
2: C4-C5-C6-O7 0°; C5-C6-C8-C9 -178°; C6-C8-C9-O10 -129°, 1.9
3: C4-C5-C6-O7 175°; C5-C6-C8-C9 77°; C6-C8-C9-O10 -3°, 5.9

## COC(=O)/C=C(\O)CCC(C)=O

1: C1-O2-C3-O4 -1°; O2-C3-C5-C6 -179°; C5-C6-O7-H17 0°; C5-C6-C8-C9 121°; C6-C8-C9-C10 -180°; hydrogen bond O7-H···O4 1.72 Å, 0.0
2: C1-O2-C3-O4 0°; O2-C3-C5-C6 -180°; C5-C6-O7-H17 0°; C5-C6-C8-C9 -117°; C6-C8-C9-C10 75°; hydrogen bond O7-H···O4 1.72 Å, 0.4
3: C1-O2-C3-O4 0°; O2-C3-C5-C6 180°; C5-C6-O7-H17 1°; C5-C6-C8-C9 134°; C6-C8-C9-C10 80°; hydrogen bond O7-H···O4 1.71 Å, 3.8
4: C1-O2-C3-O4 0°; O2-C3-C5-C6 -180°; C5-C6-O7-H17 0°; C5-C6-C8-C9 0°; C6-C8-C9-C10 180°; hydrogen bond O7-H···O4 1.72 Å, 4.0
5: C1-O2-C3-O4 0°; O2-C3-C5-C6 180°; C5-C6-O7-H17 0°; C5-C6-C8-C9 -6°; C6-C8-C9-C10 -63°; hydrogen bond O7-H···O4 1.71 Å, 6.2

## CC(=O)NCN(C=O)Cc1ccc(N)cc1

1: C1-C2-N4-C5 177°; C2-N4-C5-N6 -85°; N4-C5-N6-C7 -71°; C5-N6-C7-O8 -2°; C5-N6-C9-C10 62°, 0.0
2: C1-C2-N4-C5 177°; C2-N4-C5-N6 -100°; N4-C5-N6-C7 -110°; C5-N6-C7-O8 -176°; C5-N6-C9-C10 78°, 7.5
3: C1-C2-N4-C5 178°; C2-N4-C5-N6 -79°; N4-C5-N6-C7 105°; C5-N6-C7-O8 -173°; C5-N6-C9-C10 -49°, 11.4
4: C1-C2-N4-C5 176°; C2-N4-C5-N6 -79°; N4-C5-N6-C7 106°; C5-N6-C7-O8 178°; C5-N6-C9-C10 -67°, 11.5

## N#C[C@@H]1CCC=C1c1ccc([N+](=O)[O-])cc1

1: C6-C7-C8-C9 19°; C10-C11-N12-O13 -179°, 0.0
2: C6-C7-C8-C9 39°; C10-C11-N12-O13 0°, 6.0

## C1N[C@@H]2ONC[C@@H]2CS1

1: differs in other angles, 0.0
2: O4 on C3 equatorial; C6 on C7 axial, 0.6
3: differs in other angles, 3.8
4: differs in other angles, 11.0

## CS(=O)(=O)c1cocc1Cc1ccccc1

1: C1-S2-C5-C6 99°; C8-C9-C10-C11 -116°; C9-C10-C11-C12 54°, 0.0
2: C1-S2-C5-C6 105°; C8-C9-C10-C11 3°; C9-C10-C11-C12 87°, 9.3
3: C1-S2-C5-C6 105°; C8-C9-C10-C11 69°; C9-C10-C11-C12 76°, 13.1